# Heats of reaction, computed (gas phase, 298.15 K, from a machine-learned potential, ±4 kJ/mol)

| reaction | ΔH (kJ/mol) | ΔG (kJ/mol) |
| --- | --- | --- |
| CC(=O)C(CO)NC(=O)c1ccccc1 + chlorine (ClCl) = O=C(NC(CO)C(=O)CCl)c1ccccc1 + hydrogen chloride (Cl) | -101 | -98 |
| CC(=O)C(F)NC(=O)c1ccccc1 + chlorine (ClCl) = CC(=O)C(F)(Cl)NC(=O)c1ccccc1 + hydrogen chloride (Cl) | -112 | -106 |
| CC(=O)C(N)NC(=O)c1ccccc1 + chlorine (ClCl) = CC(=O)C(N)NC(=O)c1cccc(Cl)c1 + hydrogen chloride (Cl) | -112 | -109 |
| CC(=O)C(NC(=O)c1ccccc1)C(C)=O + nitric acid (O[N+](=O)[O-]) = CC(=O)C(NC(=O)c1ccccc1[N+](=O)[O-])C(C)=O + water (O) | -105 | -98 |